Relaxed molecules, computed positions (Å). Atoms in the order of the SMILES, hydrogens last

atom x y z
C1 0.834 3.542 -1.631
C2 0.564 2.476 -0.868
C3 1.452 1.329 -0.768
C4 1.220 0.231 -0.030
C5 2.207 -0.902 0.078
C6 2.508 -1.277 1.530
O7 2.893 -0.167 2.309
C8 -0.031 0.089 0.790
O9 0.002 0.379 1.983
Si10 -1.633 -0.656 0.017
C11 -2.801 -0.983 1.422
C12 -2.342 0.554 -1.213
C13 -1.128 -2.227 -0.856
H14 1.741 3.590 -2.219
H15 0.162 4.385 -1.679
H16 -0.345 2.464 -0.279
H17 2.384 1.389 -1.321
H18 3.127 -0.604 -0.426
H19 1.821 -1.793 -0.429
H20 1.642 -1.778 1.973
H21 3.339 -1.981 1.551
H22 2.096 0.356 2.455
H23 -3.067 -0.054 1.927
H24 -3.719 -1.454 1.066
H25 -2.344 -1.639 2.162
H26 -2.663 1.477 -0.730
H27 -1.618 0.809 -1.986
H28 -3.214 0.112 -1.699
H29 -0.419 -2.019 -1.660
H30 -2.000 -2.710 -1.299
H31 -0.666 -2.939 -0.171

Bonds of each atom but hydrogen, with their lengths:
C1: C2 1.338, H14 1.082, H15 1.079
C2: C1 1.338, C3 1.454, H16 1.083
C3: C2 1.454, C4 1.343, H17 1.085
C4: C3 1.343, C5 1.506, C8 1.503
C5: C4 1.506, C6 1.530, H18 1.091, H19 1.095
C6: C5 1.530, O7 1.410, H20 1.094, H21 1.089
O7: C6 1.410, H22 0.964
C8: C4 1.503, O9 1.228, Si10 1.928
O9: C8 1.228
Si10: C8 1.928, C11 1.856, C12 1.865, C13 1.867
C11: Si10 1.856, H23 1.090, H24 1.091, H25 1.089
C12: Si10 1.865, H26 1.090, H27 1.089, H28 1.092
C13: Si10 1.867, H29 1.092, H30 1.091, H31 1.091

Double bonds: C1=C2, C3=C4, C8=O9

SMILES: C=C/C=C(/CCO)C(=O)[Si](C)(C)C

atom x y z
C1 -1.011 -3.908 -0.198
C2 -0.011 -2.800 -0.059
O3 0.430 -2.188 -1.007
C4 0.457 -2.460 1.345
C5 0.729 -0.980 1.471
O6 1.762 -0.514 1.887
C7 -0.458 -0.075 1.100
O8 -1.536 -0.610 0.940
C9 -0.229 1.401 0.993
C10 0.117 1.868 -0.443
C11 0.272 3.386 -0.391
C12 -1.010 1.503 -1.406
C13 1.426 1.242 -0.920
H14 -1.165 -4.146 -1.245
H15 -0.681 -4.791 0.349
H16 -1.950 -3.577 0.249
H17 1.383 -2.996 1.552
H18 -0.293 -2.756 2.079
H19 -1.148 1.892 1.311
H20 0.587 1.683 1.660
H21 -0.651 3.862 -0.057
H22 0.515 3.774 -1.380
H23 1.071 3.673 0.293
H24 -1.961 1.919 -1.072
H25 -0.791 1.906 -2.396
H26 -1.125 0.424 -1.501
H27 1.697 1.658 -1.891
H28 2.238 1.446 -0.221
H29 1.338 0.161 -1.037

Bonds of each atom but hydrogen, with their lengths:
C1: C2 1.499, H14 1.085, H15 1.090, H16 1.091
C2: C1 1.499, O3 1.211, C4 1.518
O3: C2 1.211
C4: C2 1.518, C5 1.510, H17 1.090, H18 1.090
C5: C4 1.510, O6 1.207, C7 1.538
O6: C5 1.207
C7: C5 1.538, O8 1.214, C9 1.497
O8: C7 1.214
C9: C7 1.497, C10 1.549, H19 1.089, H20 1.091
C10: C9 1.549, C11 1.527, C12 1.527, C13 1.527
C11: C10 1.527, H21 1.091, H22 1.090, H23 1.090
C12: C10 1.527, H24 1.090, H25 1.091, H26 1.089
C13: C10 1.527, H27 1.091, H28 1.091, H29 1.091

Double bonds: C2=O3, C5=O6, C7=O8

SMILES: CC(=O)CC(=O)C(=O)CC(C)(C)C

atom x y z
N1 1.691 -0.288 -2.406
C2 0.701 0.435 -1.608
C3 0.443 -0.328 -0.326
C4 1.701 -0.525 0.514
O5 1.255 -0.599 1.886
C6 0.035 -0.065 2.017
O7 -0.517 0.039 3.080
C8 -0.486 0.370 0.654
C9 -1.967 0.105 0.405
N10 -2.780 0.366 1.450
O11 -2.352 -0.260 -0.690
H12 1.976 0.267 -3.201
H13 1.277 -1.130 -2.783
H14 1.121 1.412 -1.356
H15 -0.252 0.600 -2.116
H16 0.008 -1.300 -0.571
H17 2.382 0.321 0.423
H18 2.240 -1.441 0.298
H19 -0.348 1.456 0.612
H20 -3.751 0.131 1.344
H21 -2.375 0.431 2.371

Bonds of each atom but hydrogen, with their lengths:
N1: C2 1.463, H12 1.011, H13 1.011
C2: N1 1.463, C3 1.514, H14 1.093, H15 1.092
C3: C2 1.514, C4 1.525, C8 1.520, H16 1.093
C4: C3 1.525, O5 1.445, H17 1.090, H18 1.085
O5: C4 1.445, C6 1.338
C6: O5 1.338, O7 1.202, C8 1.523
O7: C6 1.202
C8: C3 1.520, C6 1.523, C9 1.525, H19 1.096
C9: C8 1.525, N10 1.349, O11 1.217
N10: C9 1.349, H20 1.005, H21 1.008
O11: C9 1.217

Double bonds: C6=O7, C9=O11

SMILES: NC[C@H]1COC(=O)[C@@H]1C(N)=O